# Conformers of O=C(Cc1cccnc1)c1nn[nH]n1, computed (isolated molecules, atoms numbered as in the SMILES, hydrogens last, machine-learned potential, ±0.4 kJ/mol)

| conformer | shape | energy above the lowest (kJ/mol) |
| --- | --- | --- |
| 1 | O1-C2-C3-C4 -96°; C2-C3-C4-C5 72°; O1-C2-C10-N11 -171° | 0.00 |
| 2 | O1-C2-C3-C4 -101°; C2-C3-C4-C5 -102°; O1-C2-C10-N11 -173° | 0.60 |
| 3 | O1-C2-C3-C4 -98°; C2-C3-C4-C5 65°; O1-C2-C10-N11 6° | 2.67 |
| 4 | O1-C2-C3-C4 4°; C2-C3-C4-C5 97°; O1-C2-C10-N11 -178° | 4.93 |